## Electron affinities of radicals (computed, isolated molecules, 298.15 K, ±0.03 eV)

radical	anion	electron affinity (eV)
CSc1cccc(S(=O)(=O)N[CH]C(=O)O)c1	CSc1cccc(S(=O)(=O)N[CH-]C(=O)O)c1	2.380
CSc1cccc(S(=O)(=O)N[CH]C=O)c1	CSc1cccc(S(=O)(=O)N[CH-]C=O)c1	2.561
[CH2]C(=O)Oc1cccc(S(=O)(=O)NCSC)c1	[CH2-]C(=O)Oc1cccc(S(=O)(=O)NCSC)c1	2.659
[CH2]S(=O)(=O)c1cccc(S(=O)(=O)NCSC)c1	[CH2-]S(=O)(=O)c1cccc(S(=O)(=O)NCSC)c1	2.789
CSCNS(=O)(=O)c1cccc([S])c1	CSCNS(=O)(=O)c1cccc([S-])c1	2.965
CSCNS(=O)(=O)c1cccc([O])c1	CSCNS(=O)(=O)c1cccc([O-])c1	3.044
CSC[N]S(=O)(=O)c1cccc(O)c1	CSC[N-]S(=O)(=O)c1cccc(O)c1	3.492
CSC[N]S(=O)(=O)c1cccc(OC(C)=O)c1	CSC[N-]S(=O)(=O)c1cccc(OC(C)=O)c1	3.499
CSC[N]S(=O)(=O)c1cccc(S)c1	CSC[N-]S(=O)(=O)c1cccc(S)c1	3.529
CSc1cccc(S(=O)(=O)[N]CC(F)(F)F)c1	CSc1cccc(S(=O)(=O)[N-]CC(F)(F)F)c1	3.648
CSc1cccc(S(=O)(=O)[N]CC=O)c1	CSc1cccc(S(=O)(=O)[N-]CC=O)c1	3.690
CSC[N]S(=O)(=O)c1cccc(S(C)(=O)=O)c1	CSC[N-]S(=O)(=O)c1cccc(S(C)(=O)=O)c1	3.727
CSc1cccc(S(=O)(=O)[N]CC(=O)O)c1	CSc1cccc(S(=O)(=O)[N-]CC(=O)O)c1	4.048
CSc1cccc(S(=O)(=O)NCC([O])=O)c1	CSc1cccc(S(=O)(=O)NCC(=O)[O-])c1	4.551